## Deprotonation enthalpies of C=CCCS(C)=O, calculated (isolated molecules, 298.15 K, machine-learned potential, ±0.4 kcal/mol)

| ion formed | atom | deprotonation enthalpy (kcal/mol) |
| --- | --- | --- |
| C=CCCS([CH2-])=O | C | 372.9 |
| C=CC[CH-]S(C)=O | C | 374.1 |